Cleavage of the disulfide with hydrogen with [H][H] by substituent (calculated, gas phase, 298.15 K, ±1.8 kJ/mol)

substituent: molecule, product, reaction enthalpy (kJ/mol)
- H: CSSCCO, CS + OCCS, -19.0
- nitro: O=[N+]([O-])CSSCCO, O=[N+]([O-])CS + OCCS, -18.5
- phenoxy: OCCSSCOc1ccccc1, OCCS + SCOc1ccccc1, -15.8
- 2-furyl: OCCSSCc1ccco1, OCCS + SCc1ccco1, -13.5
- 2-thienyl: OCCSSCc1cccs1, OCCS + SCc1cccs1, -10.4
- phenyl: OCCSSCc1ccccc1, OCCS + SCc1ccccc1, -8.2